Enthalpies of isomers (calculated, gas phase, 298.15 K)

C12H9F3N2 (±0.7 kcal/mol):

| isomer | relative enthalpy (kcal/mol) |
| --- | --- |
| FC(F)(F)c1ccc(Cc2ccccc2)nn1 | 26.5 |
| FC(F)(F)c1ccc(Cc2cccnc2)nc1 | 5.7 |
| FC(F)(F)c1nccc(Cc2ccccc2)n1 | 4.6 |
| FC(F)(F)c1cc(Cc2ccccc2)ncn1 | 3.8 |
| FC(F)(F)c1ccnc(Nc2ccccc2)c1 | 0.0 |

C16H13F (±0.3 kcal/mol):

| isomer | relative enthalpy (kcal/mol) |
| --- | --- |
| C=C(/C=C\c1ccc(F)cc1)c1ccccc1 | 2.8 |
| C=C(/C=C/c1ccc(F)cc1)c1ccccc1 | 0.0 |

C10H11NO (±0.2 kcal/mol):

| isomer | relative enthalpy (kcal/mol) |
| --- | --- |
| Nc1ccc(/C=C\CC=O)cc1 | 1.4 |
| Nc1ccc(/C=C/CC=O)cc1 | 0.0 |

C4H5NO4 (±0.19 kcal/mol):

| isomer | relative enthalpy (kcal/mol) |
| --- | --- |
| O=C(O)[C@@H]1C(=O)N[C@H]1O | 2.4 |
| O=C(O)[C@@H]1C(=O)N[C@@H]1O | 0.0 |

C9H20 (±0.4 kcal/mol):

| isomer | relative enthalpy (kcal/mol) |
| --- | --- |
| CCCCCCC(C)C | 2.7 |
| CC(C)CCCC(C)C | 0.8 |
| CCCCCC(C)(C)C | 0.0 |

C13H14BN3O3 (±0.3 kcal/mol):

| isomer | relative enthalpy (kcal/mol) |
| --- | --- |
| OCNc1cccc(/N=N\c2cccc(B(O)O)c2)c1 | 11.0 |
| OCNc1cccc(/N=N/c2cccc(B(O)O)c2)c1 | 0.0 |

C11H16S (±0.5 kcal/mol):

| isomer | relative enthalpy (kcal/mol) |
| --- | --- |
| C#C[C@@]12CCCCS[C@@H]1CCC2 | 45.1 |
| CC(C)[C@@H]1CC[C@H]1c1cccs1 | 23.1 |
| C[C@@H](CCS)Cc1ccccc1 | 4.9 |
| CSc1cccc(C(C)(C)C)c1 | 4.7 |
| CC(C)CCc1cccc(S)c1 | 3.0 |
| Cc1cc(S)cc(C(C)(C)C)c1 | 0.0 |

C5H7N3O (±0.19 kcal/mol):

| isomer | relative enthalpy (kcal/mol) |
| --- | --- |
| Nc1c[nH]cc1/C=N\O | 1.8 |
| Nc1c[nH]cc1/C=N/O | 0.0 |